Proton affinities of C=CCN(C=O)CC(C)(C)C (calculated, gas phase, 298.15 K, ±2 kJ/mol):

ion formed	atom	proton affinity (kJ/mol)
C=CCN(C=[OH+])CC(C)(C)C	O	905